Deprotonation enthalpies, computed (gas phase, 298.15 K, machine-learned potential, ±0.02 eV):

**NCCNC(=O)c1cccc(Cl)c1**

| ion formed | atom | deprotonation enthalpy (eV) |
| --- | --- | --- |
| NCC[N-]C(=O)c1cccc(Cl)c1 | N | 15.012 |

**CC(=O)CCC(N)O**

| ion formed | atom | deprotonation enthalpy (eV) |
| --- | --- | --- |
| CC(=O)[CH-]CC(N)O | C | 15.182 |
| [CH2-]C(=O)CCC(N)O | C | 15.310 |
| CC(=O)CCC(N)[O-] | O | 15.876 |
| CC(=O)CCC([NH-])O | N | 16.390 |